Distorted molecules, calculated positions (pm), relaxed positions (pm), forces (nN, ±0.014) and work on the way back, half of force times distance (zJ). Atoms in the order of the SMILES, hydrogens last

C=CO[C@@H](/C=C/NC(C)=O)C1CC1

atom x y z x0 y0 z0 Fx Fy Fz work
C1 216.6 -182.5 146.0 207.0 -179.5 142.3 -12.438 2.170 -13.652 88
C2 224.0 -210.4 2.6 225.3 -215.4 15.2 7.496 -0.470 9.295 65
O3 139.6 -182.2 -97.0 143.5 -196.4 -91.1 15.095 -9.218 -1.893 89
C4 27.6 -154.5 -59.1 20.0 -127.6 -68.8 -14.796 17.537 -4.695 315
C5 48.0 21.4 -52.0 42.8 19.7 -56.4 -0.691 -3.356 -1.051 7
C6 -0.8 89.2 51.1 -5.0 91.7 45.1 5.505 -0.196 -9.971 18
N7 10.7 218.3 60.3 10.0 229.6 57.4 1.594 12.628 -2.193 74
C8 -49.5 293.8 169.6 -39.7 299.6 164.4 13.580 12.047 -18.759 150
C9 -9.1 459.6 161.5 -8.9 447.1 164.1 10.515 -10.202 -0.587 64
O10 -99.1 240.7 250.0 -102.1 245.8 253.6 -10.993 -9.553 17.122 23
C11 -70.7 -167.0 -178.4 -68.2 -161.1 -185.4 6.370 5.639 -0.716 27
C12 -225.7 -183.3 -148.7 -216.7 -159.8 -164.6 1.501 5.668 -11.986 169
C13 -129.7 -288.8 -176.4 -144.2 -290.3 -183.7 -6.847 -7.837 -5.262 75
H14 290.4 -194.6 208.0 283.2 -206.1 213.7 6.206 -1.441 5.060 0
H15 113.0 -134.9 168.4 121.4 -124.5 177.7 3.748 -1.327 0.983 13
H16 328.9 -252.7 -15.7 314.0 -268.7 -16.0 -3.079 1.012 -1.729 15
H17 -25.5 -163.7 28.2 -26.7 -166.0 22.8 -0.513 -2.838 4.152 -8
H18 104.0 71.4 -136.7 98.2 66.6 -137.1 -1.029 -1.366 1.454 6
H19 -47.1 39.9 116.4 -60.1 48.1 127.2 -6.026 -5.466 9.050 66
H20 53.4 275.8 -28.7 61.2 279.2 -13.4 -2.450 -3.324 5.245 25
H21 21.1 487.4 62.9 18.5 484.6 65.6 0.133 -0.023 -1.182 -2
H22 89.0 468.0 227.7 73.6 465.3 232.7 -3.934 0.104 -1.636 26
H23 -87.7 506.5 187.2 -95.8 500.7 200.9 -8.350 5.845 3.869 43
H24 -18.2 -130.9 -282.0 -31.2 -126.7 -281.0 -2.888 -0.957 4.254 19
H25 -256.2 -131.3 -73.4 -252.5 -136.1 -65.5 -2.046 2.658 9.339 27
H26 -278.2 -117.2 -230.6 -278.8 -123.6 -245.1 1.401 -3.510 1.122 3
H27 -159.8 -335.4 -272.3 -157.4 -342.5 -277.1 1.049 -0.522 1.332 0
H28 -139.4 -345.1 -92.0 -131.2 -353.8 -97.4 1.892 -3.701 3.037 16

Sum of the work: 1413 zJ. Energy above the relaxed shape: 1454 zJ

C=C/C=C\N(C)C[C@@H]1CO1

atom x y z x0 y0 z0 Fx Fy Fz work
C1 -236.3 -328.9 -40.6 -235.8 -331.0 -44.1 -2.423 -3.265 -3.016 8
C2 -147.0 -236.3 -18.4 -145.9 -235.4 -15.9 1.786 2.436 4.295 7
C3 -65.6 -168.9 -113.9 -66.1 -170.4 -118.1 -3.543 -3.837 -5.133 15
C4 27.0 -78.0 -109.5 30.4 -75.8 -110.0 5.133 4.706 0.928 14
N5 95.7 -21.7 0.1 94.0 -17.5 -2.4 0.541 1.986 -3.330 8
C6 56.4 -53.1 132.8 56.6 -50.3 133.5 -0.274 2.545 1.320 4
C7 145.9 119.4 -23.6 144.3 116.9 -22.5 -2.435 -2.411 2.397 6
C8 40.0 224.3 -3.8 39.5 223.4 -5.3 -2.197 -0.804 -1.077 2
C9 73.6 356.4 45.7 74.0 355.6 46.2 0.044 -0.854 1.110 1
O10 9.2 258.5 134.3 9.7 259.4 130.1 0.787 0.528 -1.939 5
H11 -251.0 -365.0 -145.8 -251.5 -365.0 -145.7 -0.011 0.461 1.709 0
H12 -296.5 -377.1 36.6 -295.2 -376.6 33.6 0.495 0.517 -0.338 1
H13 -134.1 -204.4 86.3 -135.0 -205.3 87.1 -0.251 -0.350 -0.853 0
H14 -86.5 -199.7 -221.4 -87.7 -202.2 -219.5 0.164 0.465 2.216 1
H15 69.2 -39.2 -204.9 70.7 -40.4 -204.2 -0.692 -0.691 1.178 0
H16 125.8 -1.9 200.2 127.2 -2.4 200.9 -0.046 -0.513 0.024 0
H17 58.5 -157.6 148.6 62.2 -158.0 147.4 0.200 -1.688 0.298 1
H18 -42.6 -14.0 159.2 -43.7 -15.5 160.0 -0.107 -0.182 -0.063 0
H19 186.1 124.6 -120.9 185.7 123.3 -123.3 0.634 -0.005 -1.975 2
H20 223.7 138.1 47.4 224.8 135.5 48.8 0.917 0.042 0.727 1
H21 -50.3 212.2 -71.4 -48.4 213.8 -68.2 1.640 0.360 1.595 4
H22 12.2 440.7 20.8 13.1 441.0 19.3 -0.240 0.379 -0.106 0
H23 177.2 375.9 70.9 176.9 376.9 72.1 -0.123 0.177 0.032 0

Sum of the work: 80 zJ. Energy above the relaxed shape: 81 zJ

Cc1ccc([C@@H]2C(=O)OC[C@@H]2C=O)cc1

atom x y z x0 y0 z0 Fx Fy Fz work
C1 340.3 -125.2 -224.5 333.1 -126.5 -232.0 -2.771 6.383 -2.378 15
C2 205.2 -68.0 -167.3 206.4 -80.1 -166.0 4.510 -15.865 -9.246 93
C3 98.6 -149.3 -188.0 86.7 -149.2 -184.1 -8.455 -1.602 0.873 52
C4 -33.0 -104.2 -118.8 -30.9 -104.4 -125.4 5.743 -4.024 -5.660 25
C5 -38.0 8.1 -48.9 -32.1 10.5 -46.5 12.389 4.279 0.048 42
C6 -148.9 48.2 20.1 -158.9 51.5 23.3 -11.668 3.041 5.596 72
C7 -193.7 204.5 54.0 -174.0 201.8 45.2 10.806 6.533 -10.014 142
O8 -145.3 305.9 -27.9 -140.4 289.8 -28.2 -5.596 -9.054 7.736 58
O9 -238.3 219.7 174.4 -235.5 224.7 163.2 -0.155 -0.252 -2.331 12
C10 -265.6 89.2 221.9 -267.5 101.6 229.8 -2.854 2.114 9.790 54
C11 -191.8 -20.7 166.1 -180.3 -5.1 165.2 17.676 23.943 -1.348 289
C12 -43.2 -23.9 242.7 -49.5 -26.0 239.0 -2.252 1.286 2.356 1
O13 -21.9 46.6 348.4 -17.9 34.7 338.3 -0.103 -5.732 -8.082 75
C14 102.3 84.6 -28.8 87.2 80.2 -28.4 -10.547 -2.572 2.513 86
C15 208.2 22.7 -81.6 204.6 35.0 -87.4 2.360 14.814 8.069 63
H16 431.6 -86.7 -180.3 420.6 -92.8 -177.0 -0.298 0.173 0.289 2
H17 330.3 -87.5 -329.4 340.4 -87.1 -333.4 1.373 -0.883 0.828 5
H18 337.0 -227.0 -225.8 336.4 -235.2 -238.5 0.095 -4.356 0.056 17
H19 84.6 -251.1 -250.9 85.4 -238.7 -244.9 1.546 4.397 2.279 35
H20 -116.4 -164.3 -146.2 -122.9 -159.5 -140.9 -1.313 -0.463 0.432 4
H21 -233.5 20.8 -41.4 -244.4 22.4 -38.4 -0.980 -0.399 -0.525 4
H22 -367.8 70.1 211.9 -373.5 81.4 215.6 -3.031 0.031 -0.652 8
H23 -254.3 114.3 338.9 -245.1 115.0 335.2 0.130 -2.332 -3.711 7
H24 -223.0 -101.5 169.9 -230.1 -102.1 161.0 -9.018 -21.236 0.026 38
H25 17.1 -104.4 171.1 16.7 -103.0 196.3 -0.177 3.281 4.093 54
H26 89.4 168.0 44.0 88.8 170.6 31.0 1.439 -0.859 -1.572 9
H27 296.0 85.3 -74.2 296.3 90.4 -72.1 1.147 -0.648 0.537 -1

Sum of the work: 1261 zJ. Energy above the relaxed shape: 1291 zJ